Enthalpies of isomers, computed (gas phase, 298.15 K):

**C8H14OS (±0.2 kcal/mol)**

isomer,ΔH relative to the lowest isomer listed (kcal/mol)
C=C[C@H](CCO)S/C=C/C,0.4
C=C[C@H](CCO)S/C=C\C,0.0

**C7H12F3NO2 (±0.2 kcal/mol)**

isomer,ΔH relative to the lowest isomer listed (kcal/mol)
CC(C)(C)C/C(=N/O)OC(F)(F)F,1.8
CC(C)(C)C/C(=N\O)OC(F)(F)F,0.0

**C11H15NO3 (±0.7 kcal/mol)**

isomer,ΔH relative to the lowest isomer listed (kcal/mol)
COCCN(C=O)COc1ccccc1,33.3
Nc1ccc(CC(=O)[C@H](O)CCO)cc1,14.1
CO[C@H](N)C(=O)OCCc1ccccc1,19.3
CN(C)COC(=O)[C@H](O)c1ccccc1,17.6
CC(=O)O[C@H](CN)COc1ccccc1,16.4
COc1ccc([C@H](N)COC(C)=O)cc1,16.1
COc1ccc(COCNC(C)=O)cc1,20.9
CC(=O)CC(O)(O)Cc1ccc(N)cc1,0.0

**C12H15F2NO2 (±0.3 kcal/mol)**

isomer,ΔH relative to the lowest isomer listed (kcal/mol)
CO/C(Cc1ccc(OC)cc1)=N\CC(F)F,3.5
CO/C(Cc1ccc(OC)cc1)=N/CC(F)F,0.0

**C18H23N3O (±0.9 kcal/mol)**

isomer,ΔH relative to the lowest isomer listed (kcal/mol)
C=CCNc1cccc(CNc2cccc(CCO)c2)c1N,30.5
CC(C)(C)c1cc(CCc2ccc(NN)cc2)ncc1C=O,35.2
CO[C@H](CN(C)[C@@H]1CCc2cncc(C)c21)c1ccncc1,34.6
CNc1cccc(N(C(=O)Nc2ccccc2)C(C)(C)C)c1,0.0
NC[C@H]1CN[C@@H]2CCC[C@@]2(Oc2ccc3cnccc3c2)C1,18.3
NCc1cccc2nc(OC[C@H]3CC[C@@H]4CC[C@@H]4C3)cnc12,27.0

**C5H10N2 (±0.17 kcal/mol)**

isomer,ΔH relative to the lowest isomer listed (kcal/mol)
C=C(C)[C@H]1N[C@H]1N,0.0
C=C(C)[C@H]1N[C@@H]1N,0.9